# Calculated geometry (isolated molecules, Å, at the energy minimum)

## COC(=O)[C@H]1C[C@H](OC(F)(F)F)CCC[C@@H]1C=O, C11H15F3O4

33
C11H15F3O4
C -2.2301 2.5824 2.5682
O -1.3087 2.0487 1.6106
C -1.6329 0.8391 1.1429
O -2.5996 0.2165 1.5080
C -0.5980 0.3304 0.1612
C 0.5190 -0.3201 0.9910
C 1.7910 -0.6614 0.2158
O 2.0619 0.3639 -0.7820
C 2.8777 1.3481 -0.3991
F 2.9763 2.2188 -1.3876
F 4.1104 0.9111 -0.1047
F 2.4397 1.9949 0.6895
C 1.7783 -1.9984 -0.5122
C 0.4531 -2.4339 -1.1361
C -0.3532 -1.3273 -1.8171
C -1.2789 -0.5806 -0.8506
C -2.2925 0.2011 -1.6529
O -2.5165 1.3785 -1.5152
H -2.2952 1.9303 3.4354
H -1.8326 3.5520 2.8439
H -3.2152 2.6826 2.1210
H -0.1877 1.1995 -0.3504
H 0.1511 -1.2327 1.4669
H 0.7788 0.3756 1.7882
H 2.6327 -0.6654 0.9078
H 2.5545 -1.9477 -1.2761
H 2.0932 -2.7625 0.2011
H -0.1781 -2.8984 -0.3747
H 0.6750 -3.2186 -1.8600
H -0.9832 -1.7813 -2.5858
H 0.3077 -0.6244 -2.3279
H -1.8619 -1.3326 -0.3049
H -2.8365 -0.3882 -2.4141

Rotational constants (GHz): 0.533, 0.317, 0.254

## COC(=O)[C@H]1C[C@@H](OC(F)(F)F)CCC[C@H]1C=O, C11H15F3O4

33
C11H15F3O4
C -0.2211 -0.0753 -4.2359
O 0.0318 -0.2196 -2.8328
C -1.0315 0.0065 -2.0590
O -2.1298 0.2554 -2.4911
C -0.7425 -0.1427 -0.5734
C 0.7454 -0.1952 -0.2213
C 0.9621 -0.7673 1.1739
O 2.2443 -1.4523 1.2261
C 2.1838 -2.7805 1.1463
F 1.5401 -3.3307 2.1880
F 3.4134 -3.2617 1.1244
F 1.5443 -3.2115 0.0474
C 1.0078 0.2526 2.2972
C -0.0459 1.3556 2.1981
C -1.4264 0.9069 1.7067
C -1.5745 0.9021 0.1771
C -1.3152 2.3003 -0.3296
O -0.5330 2.5837 -1.2040
H -0.5718 0.9313 -4.4460
H 0.7292 -0.2628 -4.7217
H -0.9703 -0.7925 -4.5597
H -1.1694 -1.1206 -0.3210
H 1.2058 0.7884 -0.3186
H 1.2398 -0.8511 -0.9318
H 0.1873 -1.5089 1.3767
H 0.9088 -0.2816 3.2432
H 2.0018 0.7014 2.2903
H 0.3222 2.1477 1.5422
H -0.1467 1.8098 3.1835
H -2.1802 1.5916 2.1004
H -1.6800 -0.0787 2.1037
H -2.6266 0.7099 -0.0544
H -1.9026 3.0900 0.1753

Rotational constants (GHz): 0.592, 0.279, 0.214